Computed heats of reaction (isolated molecules, 298.15 K, from a machine-learned potential, ±0.5 kcal/mol)

| reaction | type | ΔH (kcal/mol) | ΔG (kcal/mol) |
| --- | --- | --- | --- |
| CN=CCCN + [H][H] = CNCCCN | hydrogenation of the C=N bond | -18.5 | -9.8 |
| CN=CCCN + ClCl = CN=CCC(N)Cl + Cl | chlorination of a saturated carbon | -34.8 | -34.5 |
| CN=CCCN + C = CCC=NC + CN | exchange of groups with methane | 6.2 | 3.6 |
| CN=CCCN + ClCl = NCCC=NCCl + Cl | chlorination of a saturated carbon | -28.2 | -28.0 |
| CN=CCCN + C = CC=NC + CCN | exchange of groups with methane | 3.8 | 1.3 |
| CN=CCN(C)C + C = C=NC + CCN(C)C | exchange of groups with methane | 7.9 | 6.3 |
| CN=CCN(C)C + ClCl = CN(C)CC=NCCl + Cl | chlorination of a saturated carbon | -28.1 | -27.5 |
| CN=CCN(C)C + ClCl = CN=CCN(C)CCl + Cl | chlorination of a saturated carbon | -33.2 | -32.9 |
| CN=CCN(C)C + C = CC=NC + CN(C)C | exchange of groups with methane | 2.9 | 1.8 |
| CN=CCN(C)C + [H][H] = CNCCN(C)C | hydrogenation of the C=N bond | -20.7 | -11.6 |